Electron affinities of radicals (calculated, isolated molecules, 298.15 K, ±0.5 kcal/mol)

radical	anion	electron affinity (kcal/mol)
C#CC=CC[NH]	C#CC=CC[NH-]	26.8
C#CC=CCOC([CH2])=O	C#CC=CCOC([CH2-])=O	44.6
C#CC=C[CH]C(=O)OC	C#CC=C[CH-]C(=O)OC	46.6
C#CC=CCC([CH2])=O	C#CC=CCC([CH2-])=O	47.8
C#CC=C[CH]C(C)=O	C#CC=C[CH-]C(C)=O	48.3
[C]#CCC=CCCC	[C-]#CCC=CCCC	68.2
[C]#CCC=CCC1CC1	[C-]#CCC=CCC1CC1	68.4
[C]#CCC=CCC=C	[C-]#CCC=CCC=C	68.9
[C]#CCC=CCC(=C)C	[C-]#CCC=CCC(=C)C	69.0
[C]#CC=CCCC	[C-]#CC=CCCC	70.1
[C]#CC=CCC1CC1	[C-]#CC=CCC1CC1	70.7
[C]#CC=CCN	[C-]#CC=CCN	73.7
[C]#CC=CCSC	[C-]#CC=CCSC	74.9
[C]#CC=CCC(=O)OC	[C-]#CC=CCC(=O)OC	75.2
[C]#CC=CCOC(C)=O	[C-]#CC=CCOC(C)=O	76.6
[C]#CCC=CC(F)(F)F	[C-]#CCC=CC(F)(F)F	76.6
[C]#CC=CCC(C)=O	[C-]#CC=CCC(C)=O	78.9